Calculated enthalpies of isomers of C8H12O (isolated molecules, 298.15 K, machine-learned potential, ±0.19 kcal/mol)

| isomer | relative enthalpy (kcal/mol) |
| --- | --- |
| C#C[C@@H]1CC[C@H](CO)C1 | 0.0 |
| C#C[C@@H]1CC[C@@H](CO)C1 | 0.6 |